**Calculated geometry and vibrations (isolated molecules, Å, at the energy minimum)**

C=C[C@H](Oc1cccnc1)[C@@H]1[C@@H](C(=O)O)[C@H](S)C[C@@]1(N)CO, C15H20N2O4S

Frequencies (harmonic, cm-1): 26, 28, 37, 56, 70, 83, 86, 93, 121, 144, 159, 178, 186, 214, 220, 240, 276, 283, 294, 322, 324, 354, 370, 395, 400, 418, 448, 466, 485, 522, 542, 545, 593, 608, 624, 643, 657, 682, 700, 719, 759, 795, 817, 825, 838, 848, 891, 907, 936, 945, 949, 958, 959, 983, 996, 1008, 1021, 1026, 1033, 1056, 1062, 1076, 1097, 1107, 1118, 1127, 1133, 1153, 1155, 1176, 1209, 1217, 1237, 1245, 1261, 1278, 1289, 1292, 1313, 1324, 1328, 1338, 1351, 1362, 1369, 1371, 1386, 1401, 1434, 1445, 1451, 1460, 1493, 1516, 1518, 1622, 1635, 1650, 1695, 1815, 2689, 2998, 3004, 3024, 3040, 3051, 3068, 3083, 3128, 3155, 3168, 3182, 3196, 3198, 3212, 3251, 3512, 3606, 3749, 3758
Zero-point energy: 214.1 kcal/mol
Entropy at 298.15 K (vibrations below 60 cm^-1 counted as 60): 639.8 J/(mol K)
Rotational constants (GHz): 0.430, 0.165, 0.136

42
C=C[C@H](Oc1cccnc1)[C@@H]1[C@@H](C(=O)O)[C@H](S)C[C@@]1(N)CO C15H20N2O4S
H -0.07 0.70 1.59
H -3.81 0.24 0.89
C 0.69 -0.43 -0.03
H 0.81 -2.72 4.03
O 0.35 -2.69 3.18
H 0.32 -1.10 -0.81
H -0.98 2.48 0.22
H -1.97 2.08 1.63
C -0.45 -0.08 0.91
C 1.84 -1.09 0.67
C -0.12 -1.44 3.04
H -1.93 -0.55 -1.59
O 1.08 0.81 -0.63
N 2.80 -0.35 -3.65
H -2.33 -0.06 2.86
S -3.35 -2.15 2.91
C 3.00 0.84 -4.23
H 3.19 0.52 0.64
N -1.80 0.40 -1.26
H 3.79 -1.02 1.46
H -3.29 -3.02 1.90
O 0.07 -0.58 3.86
H 2.08 -1.35 -2.01
C 2.19 -0.37 -2.46
C 1.74 0.78 -1.82
C -1.89 1.96 0.55
C 3.00 -0.49 0.94
H -0.96 0.77 -1.68
H 3.50 0.82 -5.19
C -2.90 -0.35 0.79
H -3.09 2.14 -0.91
O -3.04 2.51 -0.03
H 2.77 2.97 -4.17
C -1.74 0.47 0.20
H 1.67 -2.11 0.98
H -3.12 -1.20 0.14
C 1.95 2.01 -2.43
H 1.61 2.91 -1.95
C -2.37 -0.87 2.12
C -0.92 -1.26 1.78
H -0.93 -2.19 1.21
C 2.59 2.04 -3.66

NC[C@H]1C[C@H](C2CC2)CC[C@@H]1CO, C11H21NO

Frequencies (harmonic, cm-1): 54, 67, 85, 99, 134, 156, 172, 207, 223, 253, 294, 323, 328, 354, 412, 427, 450, 483, 515, 562, 673, 765, 778, 815, 829, 850, 866, 882, 910, 945, 953, 961, 982, 995, 1009, 1042, 1048, 1067, 1072, 1083, 1099, 1105, 1118, 1133, 1136, 1159, 1186, 1199, 1205, 1224, 1236, 1246, 1283, 1300, 1316, 1324, 1339, 1350, 1367, 1377, 1383, 1391, 1402, 1412, 1425, 1432, 1439, 1473, 1488, 1495, 1503, 1518, 1520, 1523, 1657, 2978, 2988, 3005, 3015, 3018, 3020, 3026, 3032, 3060, 3062, 3069, 3075, 3099, 3137, 3138, 3144, 3224, 3237, 3502, 3589, 3833
Zero-point energy: 196.0 kcal/mol
Entropy at 298.15 K (vibrations below 60 cm^-1 counted as 60): 485.6 J/(mol K)
Rotational constants (GHz): 1.186, 0.473, 0.408

34
NC[C@H]1C[C@H](C2CC2)CC[C@@H]1CO C11H21NO
H 1.01 1.43 2.15
C 0.34 0.53 -1.03
H 1.01 1.72 -4.25
C 0.34 -1.84 -0.18
H 1.82 -0.20 3.83
H 1.39 -1.79 0.12
C -0.41 0.03 1.36
H -2.42 -2.16 2.65
H -1.22 0.27 2.06
H 1.38 0.65 -0.71
C -0.54 -1.46 1.02
H 2.19 1.13 -2.99
H 0.24 0.10 4.00
H -0.87 1.39 -2.64
H -1.62 0.84 -0.24
C -1.99 -1.87 0.78
H -2.02 -2.92 0.47
H -0.43 1.96 0.39
C 1.25 1.63 -3.20
N 0.92 -0.32 3.39
H -2.44 -1.28 -0.01
C 0.83 2.75 -2.28
C 0.90 0.34 2.08
O -2.81 -1.66 1.92
H 1.75 -0.03 1.51
H 0.81 -1.23 -2.19
H 1.50 2.99 -1.46
H -0.19 -2.02 1.89
H 0.32 3.59 -2.71
C -0.59 0.91 0.12
H 0.16 -2.89 -0.44
H -0.88 -1.07 -1.78
C 0.13 -0.94 -1.39
C 0.13 1.42 -2.22